## Electron affinities of radicals (calculated, isolated molecules, 298.15 K, ±1.9 kJ/mol)

radical: anion; electron affinity (kJ/mol)
- NC[CH]C(=O)NCCl: NC[CH-]C(=O)NCCl; 194
- N#C[CH]C1CCC1[N+](=O)[O-]: N#C[CH-]C1CCC1[N+](=O)[O-]; 209
- NCCC(=O)[N]CCl: NCCC(=O)[N-]CCl; 327